Computed vibrations (gas phase, harmonic)

**COC(=O)C(=O)/C=C/[C@@H](O)C(C)(C)C, C10H16O4**

Vibrational wavenumbers, cm⁻¹: 21, 25, 49, 74, 98, 122, 155, 173, 204, 214, 230, 252, 264, 286, 293, 301, 318, 355, 356, 383, 398, 467, 484, 515, 564, 660, 734, 795, 821, 876, 902, 917, 951, 958, 962, 968, 1010, 1029, 1044, 1055, 1115, 1157, 1185, 1191, 1221, 1253, 1274, 1280, 1311, 1317, 1368, 1370, 1397, 1402, 1404, 1432, 1481, 1485, 1494, 1497, 1498, 1506, 1508, 1515, 1529, 1679, 1752, 1780, 2969, 3027, 3031, 3038, 3068, 3099, 3104, 3108, 3114, 3129, 3136, 3150, 3168, 3188, 3220, 3836
Zero-point energy: 6.823 eV
Entropy at 298.15 K (vibrations below 60 cm^-1 counted as 60): 534.7 J/(mol K)
Rotational constants (GHz): 1.650, 0.271, 0.257

**COC(=O)C(=O)/C=C/[C@@H](O)C1CC1, C9H12O4**

Vibrational wavenumbers, cm⁻¹: 18, 25, 58, 88, 108, 122, 156, 172, 203, 218, 249, 278, 310, 340, 360, 418, 483, 513, 529, 637, 760, 791, 801, 842, 860, 888, 911, 923, 954, 989, 1016, 1027, 1052, 1083, 1114, 1140, 1160, 1169, 1186, 1203, 1219, 1220, 1236, 1297, 1309, 1320, 1372, 1405, 1436, 1474, 1480, 1498, 1506, 1517, 1688, 1751, 1781, 2958, 3067, 3141, 3149, 3149, 3166, 3170, 3187, 3231, 3237, 3245, 3838
Zero-point energy: 5.467 eV
Entropy at 298.15 K (vibrations below 60 cm^-1 counted as 60): 496.7 J/(mol K)
Rotational constants (GHz): 2.343, 0.288, 0.265

**COC(=O)C(=O)/C=C\[C@@H](O)C1CC1, C9H12O4**

Vibrational wavenumbers, cm⁻¹: 21, 30, 66, 90, 114, 143, 158, 172, 206, 260, 271, 304, 357, 365, 461, 486, 525, 552, 569, 612, 754, 772, 800, 824, 842, 856, 889, 935, 986, 1006, 1015, 1037, 1053, 1062, 1088, 1122, 1137, 1178, 1185, 1208, 1222, 1227, 1234, 1277, 1331, 1343, 1395, 1435, 1464, 1465, 1482, 1498, 1505, 1518, 1656, 1732, 1783, 3004, 3069, 3152, 3152, 3153, 3155, 3161, 3190, 3215, 3242, 3254, 3760
Zero-point energy: 5.492 eV
Entropy at 298.15 K (vibrations below 60 cm^-1 counted as 60): 485.2 J/(mol K)
Rotational constants (GHz): 2.775, 0.309, 0.290